Bond lengths and angles, calculated (gas phase, atoms numbered as in the SMILES, hydrogens last)

FC(F)(F)OCCCc1nnsn1:

{"bond": "F1-C2", "length_angstrom": 1.338}
{"bond": "C2-F3", "length_angstrom": 1.340}
{"bond": "C2-F4", "length_angstrom": 1.320}
{"bond": "C2-O5", "length_angstrom": 1.336}
{"bond": "O5-C6", "length_angstrom": 1.440}
{"bond": "C6-C7", "length_angstrom": 1.510}
{"bond": "C7-C8", "length_angstrom": 1.531}
{"bond": "C8-C9", "length_angstrom": 1.491}
{"bond": "C9:N10", "length_angstrom": 1.373}
{"bond": "N10:N11", "length_angstrom": 1.293}
{"bond": "N11:S12", "length_angstrom": 1.655}
{"bond": "S12:N13", "length_angstrom": 1.617}
{"bond": "N13:C9", "length_angstrom": 1.320}

{"angle": "F1-C2-F3", "value_degrees": 106.5}
{"angle": "F1-C2-F4", "value_degrees": 108.4}
{"angle": "F1-C2-O5", "value_degrees": 112.7}
{"angle": "F3-C2-F4", "value_degrees": 108.2}
{"angle": "F3-C2-O5", "value_degrees": 112.5}
{"angle": "F4-C2-O5", "value_degrees": 108.5}
{"angle": "C2-O5-C6", "value_degrees": 115.1}
{"angle": "O5-C6-C7", "value_degrees": 106.9}
{"angle": "C6-C7-C8", "value_degrees": 112.9}
{"angle": "C7-C8-C9", "value_degrees": 111.5}
{"angle": "C8-C9-N10", "value_degrees": 119.9}
{"angle": "C8-C9-N13", "value_degrees": 123.5}
{"angle": "N10-C9-N13", "value_degrees": 116.6}
{"angle": "C9-N10-N11", "value_degrees": 111.8}

C1CCC(SC[C@H]2CCCO2)C1:

{"bond": "C1-C2", "length_angstrom": 1.535}
{"bond": "C2-C3", "length_angstrom": 1.527}
{"bond": "C3-C4", "length_angstrom": 1.525}
{"bond": "C4-S5", "length_angstrom": 1.806}
{"bond": "S5-C6", "length_angstrom": 1.805}
{"bond": "C6-C7", "length_angstrom": 1.514}
{"bond": "C7-C8", "length_angstrom": 1.523}
{"bond": "C8-C9", "length_angstrom": 1.523}
{"bond": "C9-C10", "length_angstrom": 1.522}
{"bond": "C10-O11", "length_angstrom": 1.430}
{"bond": "C4-C12", "length_angstrom": 1.540}
{"bond": "C12-C1", "length_angstrom": 1.547}
{"bond": "O11-C7", "length_angstrom": 1.433}

{"angle": "C2-C1-C12", "value_degrees": 105.4}
{"angle": "C1-C2-C3", "value_degrees": 103.5}
{"angle": "C2-C3-C4", "value_degrees": 101.8}
{"angle": "C3-C4-S5", "value_degrees": 116.1}
{"angle": "C3-C4-C12", "value_degrees": 104.5}
{"angle": "S5-C4-C12", "value_degrees": 109.2}
{"angle": "C4-S5-C6", "value_degrees": 102.7}
{"angle": "S5-C6-C7", "value_degrees": 116.0}
{"angle": "C6-C7-C8", "value_degrees": 113.8}
{"angle": "C6-C7-O11", "value_degrees": 109.8}
{"angle": "C8-C7-O11", "value_degrees": 105.1}
{"angle": "C7-C8-C9", "value_degrees": 101.6}
{"angle": "C8-C9-C10", "value_degrees": 101.4}
{"angle": "C9-C10-O11", "value_degrees": 106.2}

CCO[C@](C)([C@H]1CCCOC1)N1CSC[C@@H](C)C1:

{"bond": "C1-C2", "length_angstrom": 1.512}
{"bond": "C2-O3", "length_angstrom": 1.428}
{"bond": "O3-C4", "length_angstrom": 1.425}
{"bond": "C4-C5", "length_angstrom": 1.528}
{"bond": "C4-C6", "length_angstrom": 1.546}
{"bond": "C6-C7", "length_angstrom": 1.531}
{"bond": "C7-C8", "length_angstrom": 1.525}
{"bond": "C8-C9", "length_angstrom": 1.518}
{"bond": "C9-O10", "length_angstrom": 1.416}
{"bond": "O10-C11", "length_angstrom": 1.418}
{"bond": "C4-N12", "length_angstrom": 1.471}
{"bond": "N12-C13", "length_angstrom": 1.448}
{"bond": "C13-S14", "length_angstrom": 1.808}
{"bond": "S14-C15", "length_angstrom": 1.806}
{"bond": "C15-C16", "length_angstrom": 1.523}
{"bond": "C16-C17", "length_angstrom": 1.523}
{"bond": "C16-C18", "length_angstrom": 1.525}
{"bond": "C11-C6", "length_angstrom": 1.530}
{"bond": "C18-N12", "length_angstrom": 1.460}

{"angle": "C1-C2-O3", "value_degrees": 109.4}
{"angle": "C2-O3-C4", "value_degrees": 119.4}
{"angle": "O3-C4-C5", "value_degrees": 103.7}
{"angle": "O3-C4-C6", "value_degrees": 111.5}
{"angle": "O3-C4-N12", "value_degrees": 108.8}
{"angle": "C5-C4-C6", "value_degrees": 110.1}
{"angle": "C5-C4-N12", "value_degrees": 112.3}
{"angle": "C6-C4-N12", "value_degrees": 110.3}
{"angle": "C4-C6-C7", "value_degrees": 115.9}
{"angle": "C4-C6-C11", "value_degrees": 112.2}
{"angle": "C7-C6-C11", "value_degrees": 107.9}
{"angle": "C6-C7-C8", "value_degrees": 109.3}
{"angle": "C7-C8-C9", "value_degrees": 109.8}
{"angle": "C8-C9-O10", "value_degrees": 111.4}

CCO[C@](C)([C@@H]1CCCOC1)N1CSC[C@H](C)C1:

{"bond": "C1-C2", "length_angstrom": 1.509}
{"bond": "C2-O3", "length_angstrom": 1.427}
{"bond": "O3-C4", "length_angstrom": 1.413}
{"bond": "C4-C5", "length_angstrom": 1.531}
{"bond": "C4-C6", "length_angstrom": 1.545}
{"bond": "C6-C7", "length_angstrom": 1.532}
{"bond": "C7-C8", "length_angstrom": 1.525}
{"bond": "C8-C9", "length_angstrom": 1.515}
{"bond": "C9-O10", "length_angstrom": 1.415}
{"bond": "O10-C11", "length_angstrom": 1.418}
{"bond": "C4-N12", "length_angstrom": 1.472}
{"bond": "N12-C13", "length_angstrom": 1.438}
{"bond": "C13-S14", "length_angstrom": 1.831}
{"bond": "S14-C15", "length_angstrom": 1.817}
{"bond": "C15-C16", "length_angstrom": 1.523}
{"bond": "C16-C17", "length_angstrom": 1.522}
{"bond": "C16-C18", "length_angstrom": 1.536}
{"bond": "C11-C6", "length_angstrom": 1.527}
{"bond": "C18-N12", "length_angstrom": 1.451}

{"angle": "C1-C2-O3", "value_degrees": 107.2}
{"angle": "C2-O3-C4", "value_degrees": 116.1}
{"angle": "O3-C4-C5", "value_degrees": 110.9}
{"angle": "O3-C4-C6", "value_degrees": 105.6}
{"angle": "O3-C4-N12", "value_degrees": 108.1}
{"angle": "C5-C4-C6", "value_degrees": 109.9}
{"angle": "C5-C4-N12", "value_degrees": 107.9}
{"angle": "C6-C4-N12", "value_degrees": 114.4}
{"angle": "C4-C6-C7", "value_degrees": 112.7}
{"angle": "C4-C6-C11", "value_degrees": 113.1}
{"angle": "C7-C6-C11", "value_degrees": 108.7}
{"angle": "C6-C7-C8", "value_degrees": 110.8}
{"angle": "C7-C8-C9", "value_degrees": 110.2}
{"angle": "C8-C9-O10", "value_degrees": 110.8}

C#CC[C@H]1NC(=O)[C@H]1c1ccccc1:

{"bond": "C1#C2", "length_angstrom": 1.206}
{"bond": "C2-C3", "length_angstrom": 1.461}
{"bond": "C3-C4", "length_angstrom": 1.521}
{"bond": "C4-N5", "length_angstrom": 1.460}
{"bond": "N5-C6", "length_angstrom": 1.366}
{"bond": "C6=O7", "length_angstrom": 1.202}
{"bond": "C6-C8", "length_angstrom": 1.543}
{"bond": "C8-C9", "length_angstrom": 1.497}
{"bond": "C9:C10", "length_angstrom": 1.394}
{"bond": "C10:C11", "length_angstrom": 1.392}
{"bond": "C11:C12", "length_angstrom": 1.389}
{"bond": "C12:C13", "length_angstrom": 1.392}
{"bond": "C13:C14", "length_angstrom": 1.389}
{"bond": "C8-C4", "length_angstrom": 1.566}
{"bond": "C14:C9", "length_angstrom": 1.397}

{"angle": "C1-C2-C3", "value_degrees": 177.0}
{"angle": "C2-C3-C4", "value_degrees": 110.5}
{"angle": "C3-C4-N5", "value_degrees": 114.2}
{"angle": "C3-C4-C8", "value_degrees": 116.8}
{"angle": "N5-C4-C8", "value_degrees": 87.1}
{"angle": "C4-N5-C6", "value_degrees": 96.2}
{"angle": "N5-C6-O7", "value_degrees": 132.9}
{"angle": "N5-C6-C8", "value_degrees": 91.5}
{"angle": "O7-C6-C8", "value_degrees": 135.6}
{"angle": "C6-C8-C9", "value_degrees": 118.7}
{"angle": "C6-C8-C4", "value_degrees": 85.1}
{"angle": "C9-C8-C4", "value_degrees": 118.2}
{"angle": "C8-C9-C10", "value_degrees": 121.7}
{"angle": "C8-C9-C14", "value_degrees": 119.2}

C[S@](=O)CSCO:

{"bond": "C1-S2", "length_angstrom": 1.787}
{"bond": "S2=O3", "length_angstrom": 1.492}
{"bond": "S2-C4", "length_angstrom": 1.820}
{"bond": "C4-S5", "length_angstrom": 1.793}
{"bond": "S5-C6", "length_angstrom": 1.829}
{"bond": "C6-O7", "length_angstrom": 1.382}

{"angle": "C1-S2-O3", "value_degrees": 106.6}
{"angle": "C1-S2-C4", "value_degrees": 98.5}
{"angle": "O3-S2-C4", "value_degrees": 107.1}
{"angle": "S2-C4-S5", "value_degrees": 118.1}
{"angle": "C4-S5-C6", "value_degrees": 101.0}
{"angle": "S5-C6-O7", "value_degrees": 115.5}